**Computed conformers (isolated molecules, atoms numbered as in the SMILES, hydrogens last, ±0.1 kcal/mol)**

**C#CCCC(=O)O[C@H](C=C)CC(C)=O**

conformer	shape	relative energy (kcal/mol)
1	C2-C3-C4-C5 180°; C3-C4-C5-O6 0°; C4-C5-O7-C8 178°; C5-O7-C8-C9 -158°; O7-C8-C9-C10 -2°	0.00
2	C2-C3-C4-C5 178°; C3-C4-C5-O6 0°; C4-C5-O7-C8 -176°; C5-O7-C8-C9 -94°; O7-C8-C9-C10 -2°	0.09
3	C2-C3-C4-C5 180°; C3-C4-C5-O6 -1°; C4-C5-O7-C8 -175°; C5-O7-C8-C9 -85°; O7-C8-C9-C10 -123°	0.48
4	C2-C3-C4-C5 68°; C3-C4-C5-O6 39°; C4-C5-O7-C8 -180°; C5-O7-C8-C9 -157°; O7-C8-C9-C10 -3°	0.63
5	C2-C3-C4-C5 -66°; C3-C4-C5-O6 -39°; C4-C5-O7-C8 -179°; C5-O7-C8-C9 -154°; O7-C8-C9-C10 -139°	1.02

**C=CCOC(=O)c1cccc(CC)c1**

conformer	shape	relative energy (kcal/mol)
1	C1-C2-C3-O4 123°; C2-C3-O4-C5 177°; C3-O4-C5-O6 0°; O4-C5-C7-C8 -1°; C10-C11-C12-C13 -89°	0.00
2	C1-C2-C3-O4 -124°; C2-C3-O4-C5 -177°; C3-O4-C5-O6 0°; O4-C5-C7-C8 1°; C10-C11-C12-C13 -89°	0.00
3	C1-C2-C3-O4 -123°; C2-C3-O4-C5 -177°; C3-O4-C5-O6 0°; O4-C5-C7-C8 180°; C10-C11-C12-C13 -90°	0.05
4	C1-C2-C3-O4 0°; C2-C3-O4-C5 179°; C3-O4-C5-O6 0°; O4-C5-C7-C8 -2°; C10-C11-C12-C13 -91°	0.08
5	C1-C2-C3-O4 0°; C2-C3-O4-C5 -180°; C3-O4-C5-O6 0°; O4-C5-C7-C8 179°; C10-C11-C12-C13 -90°	0.11